**Bond lengths and angles, calculated (isolated molecules, atoms numbered as in the SMILES, hydrogens last)**

c1ncc(CC[C@@H]2CO[C@H]3CCCS[C@@H]3C2)cn1

bond     length (Å)
C1:N2    1.334
N2:C3    1.332
C3:C4    1.392
C4-C5    1.501
C5-C6    1.532
C6-C7    1.525
C7-C8    1.522
C8-O9    1.414
O9-C10   1.420
C10-C11  1.515
C11-C12  1.525
C12-C13  1.521
C13-S14  1.807
S14-C15  1.808
C15-C16  1.523
C4:C17   1.390
C17:N18  1.335
N18:C1   1.331
C16-C7   1.527
C15-C10  1.524

angle       value (degrees)
N2-C1-N18   126.9
C1-N2-C3    115.7
N2-C3-C4    123.2
C3-C4-C5    122.0
C3-C4-C17   115.2
C5-C4-C17   122.8
C4-C5-C6    112.6
C5-C6-C7    114.5
C6-C7-C8    109.6
C6-C7-C16   112.7
C8-C7-C16   109.0
C7-C8-O9    112.4
C8-O9-C10   111.7
O9-C10-C11  107.0

c1ncc(CC[C@@H]2CO[C@H]3CCCS[C@H]3C2)cn1

bond     length (Å)
C1:N2    1.332
N2:C3    1.334
C3:C4    1.390
C4-C5    1.499
C5-C6    1.530
C6-C7    1.529
C7-C8    1.525
C8-O9    1.419
O9-C10   1.429
C10-C11  1.525
C11-C12  1.525
C12-C13  1.520
C13-S14  1.807
S14-C15  1.812
C15-C16  1.526
C4:C17   1.391
C17:N18  1.333
N18:C1   1.333
C16-C7   1.534
C15-C10  1.530

angle       value (degrees)
N2-C1-N18   127.0
C1-N2-C3    115.7
N2-C3-C4    123.1
C3-C4-C5    122.4
C3-C4-C17   115.3
C5-C4-C17   122.3
C4-C5-C6    111.9
C5-C6-C7    113.4
C6-C7-C8    112.3
C6-C7-C16   111.8
C8-C7-C16   108.3
C7-C8-O9    111.9
C8-O9-C10   114.1
O9-C10-C11  111.5

COCO/C=C\c1ccc(C#N)cc1

bond     length (Å)
C1-O2    1.421
O2-C3    1.381
C3-O4    1.419
O4-C5    1.358
C5=C6    1.340
C6-C7    1.459
C7:C8    1.402
C8:C9    1.384
C9:C10   1.396
C10-C11  1.433
C11#N12  1.159
C10:C13  1.396
C13:C14  1.386
C14:C7   1.403

angle        value (degrees)
C1-O2-C3     112.8
O2-C3-O4     112.7
C3-O4-C5     113.8
O4-C5-C6     123.8
C5-C6-C7     129.2
C6-C7-C8     117.9
C6-C7-C14    124.0
C8-C7-C14    118.2
C7-C8-C9     121.5
C8-C9-C10    119.6
C9-C10-C11   120.1
C9-C10-C13   119.8
C11-C10-C13  120.1
C10-C11-N12  179.9

CC(=O)Nc1ccc2sc(NC(=O)c3ncsn3)nc2c1

bond     length (Å)
C1-C2    1.511
C2=O3    1.215
C2-N4    1.371
N4-C5    1.407
C5:C6    1.406
C6:C7    1.386
C7:C8    1.391
C8:S9    1.737
S9:C10   1.743
C10-N11  1.381
N11-C12  1.365
C12=O13  1.211
C12-C14  1.499
C14:N15  1.368
N15:C16  1.307
C16:S17  1.703
S17:N18  1.637
C10:N19  1.295
N19:C20  1.383
C20:C21  1.392
C21:C5   1.390
C20:C8   1.402
N18:C14  1.313

angle       value (degrees)
C1-C2-O3    122.3
C1-C2-N4    113.5
O3-C2-N4    124.2
C2-N4-C5    129.1
N4-C5-C6    122.5
N4-C5-C21   116.8
C6-C5-C21   120.7
C5-C6-C7    120.1
C6-C7-C8    119.3
C7-C8-S9    129.2
C7-C8-C20   120.8
S9-C8-C20   110.0
C8-S9-C10   87.6
S9-C10-N11  122.1

NCS(=O)(=O)NCBr

bond    length (Å)
N1-C2   1.428
C2-S3   1.799
S3=O4   1.427
S3=O5   1.429
S3-N6   1.644
N6-C7   1.407
C7-Br8  1.991

angle      value (degrees)
N1-C2-S3   115.8
C2-S3-O4   107.3
C2-S3-O5   107.5
C2-S3-N6   106.9
O4-S3-O5   122.7
O4-S3-N6   105.5
O5-S3-N6   106.0
S3-N6-C7   124.6
N6-C7-Br8  114.3

FC(F)(F)O[C@@H]1CSC[C@@H]2[C@H]1NC[C@H]2/N=C(/Br)c1cnno1

bond      length (Å)
F1-C2     1.339
C2-F3     1.343
C2-F4     1.320
C2-O5     1.335
O5-C6     1.453
C6-C7     1.515
C7-S8     1.803
S8-C9     1.807
C9-C10    1.519
C10-C11   1.528
C11-N12   1.455
N12-C13   1.471
C13-C14   1.546
C14-N15   1.458
N15=C16   1.255
C16-Br17  1.913
C16-C18   1.467
C18:C19   1.359
C19:N20   1.373
N20:N21   1.253
N21:O22   1.433
C11-C6    1.526
O22:C18   1.338
C14-C10   1.530

angle       value (degrees)
F1-C2-F3    106.3
F1-C2-F4    108.5
F1-C2-O5    112.9
F3-C2-F4    108.1
F3-C2-O5    112.3
F4-C2-O5    108.7
C2-O5-C6    115.6
O5-C6-C7    109.4
O5-C6-C11   105.3
C7-C6-C11   113.2
C6-C7-S8    109.7
C7-S8-C9    97.0
S8-C9-C10   113.7
C9-C10-C11  116.5